Geometry, calculated (isolated molecules, Å, at the energy minimum):

33
C11H20N2
H 0.389 0.531 2.838
C 0.233 0.616 -0.617
C 0.752 -3.089 -0.092
H -0.581 2.730 1.978
H 0.351 3.227 -1.526
H -1.235 0.607 0.962
H -0.789 -3.568 -1.564
C 0.701 0.276 1.823
H -1.334 3.335 -2.056
C -0.648 1.330 -1.638
C 0.335 -0.883 -0.856
H 2.200 -1.462 0.114
H -0.328 -1.606 1.810
C -0.230 2.470 0.978
H 1.722 0.652 1.700
H 0.818 -3.733 0.785
C -0.207 0.958 0.809
H -1.559 -1.198 -0.193
H 1.327 -1.729 2.360
C 0.686 -1.235 1.628
C -0.663 2.826 -1.365
H -1.210 4.057 0.163
C 1.127 -1.640 0.222
N -1.129 3.064 -0.003
H 0.803 2.845 0.878
C -0.693 -2.990 -0.646
N -0.964 -1.566 -0.923
H -1.429 -3.376 0.058
H 1.253 1.011 -0.724
H -0.280 1.136 -2.648
H 1.417 -3.496 -0.853
H -1.666 0.943 -1.581
H 0.832 -1.042 -1.820

Structure: C1C[C@H]2[C@@H](CC[C@H]3CCN[C@H]32)CN1